Calculated conformers (isolated molecules, atoms numbered as in the SMILES, hydrogens last, ±0.4 kJ/mol):

**C[C@H]1CNCC[C@@H]1[C@H](CCC1CCCC1)S(C)(=O)=O**

{"conformer": "1", "shape": "C6-C7-C8-C9 69°; C7-C8-C9-C10 63°; C8-C9-C10-C11 54°; C9-C10-C11-C12 57°; C7-C8-S16-C17 84°; C1 on C2 equatorial; C8 on C7 equatorial", "relative_energy_kj_per_mol": 0.00}
{"conformer": "2", "shape": "C6-C7-C8-C9 -81°; C7-C8-C9-C10 164°; C8-C9-C10-C11 -171°; C9-C10-C11-C12 64°; C7-C8-S16-C17 -135°; C1 on C2 equatorial; C8 on C7 equatorial", "relative_energy_kj_per_mol": 3.15}
{"conformer": "3", "shape": "C6-C7-C8-C9 73°; C7-C8-C9-C10 169°; C8-C9-C10-C11 -54°; C9-C10-C11-C12 -57°; C7-C8-S16-C17 -44°; C1 on C2 equatorial; C8 on C7 equatorial", "relative_energy_kj_per_mol": 6.23}
{"conformer": "4", "shape": "C6-C7-C8-C9 -94°; C7-C8-C9-C10 68°; C8-C9-C10-C11 175°; C9-C10-C11-C12 62°; C7-C8-S16-C17 -149°; C1 on C2 equatorial; C8 on C7 equatorial", "relative_energy_kj_per_mol": 6.60}
{"conformer": "5", "shape": "C6-C7-C8-C9 91°; C7-C8-C9-C10 -55°; C8-C9-C10-C11 -177°; C9-C10-C11-C12 179°; C7-C8-S16-C17 -58°; C1 on C2 equatorial; C8 on C7 equatorial", "relative_energy_kj_per_mol": 15.29}

**C[C@H]1CNCC[C@@H]1C(F)F**

{"conformer": "1", "shape": "C6-C7-C8-F9 55°; C1 on C2 equatorial; C8 on C7 equatorial", "relative_energy_kj_per_mol": 0.00}
{"conformer": "2", "shape": "C6-C7-C8-F9 -75°; C1 on C2 equatorial; C8 on C7 equatorial", "relative_energy_kj_per_mol": 3.01}
{"conformer": "3", "shape": "C6-C7-C8-F9 172°", "relative_energy_kj_per_mol": 17.90}
{"conformer": "4", "shape": "C6-C7-C8-F9 -180°", "relative_energy_kj_per_mol": 21.26}
{"conformer": "5", "shape": "C6-C7-C8-F9 64°", "relative_energy_kj_per_mol": 25.08}

**C[C@H]1CNCC[C@H]1[N+](=O)[O-]**

{"conformer": "1", "shape": "C6-C7-N8-O9 12°; C1 on C2 axial; N8 on C7 equatorial", "relative_energy_kj_per_mol": 0.00}
{"conformer": "2", "shape": "C6-C7-N8-O9 -124°; C1 on C2 equatorial; N8 on C7 axial", "relative_energy_kj_per_mol": 1.94}
{"conformer": "3", "shape": "C6-C7-N8-O9 -166°; C1 on C2 axial; N8 on C7 equatorial", "relative_energy_kj_per_mol": 2.41}
{"conformer": "4", "shape": "C6-C7-N8-O9 -118°; C1 on C2 equatorial; N8 on C7 axial", "relative_energy_kj_per_mol": 6.03}
{"conformer": "5", "shape": "C6-C7-N8-O9 47°", "relative_energy_kj_per_mol": 22.15}

**C[C@H]1CNCC[C@@H]1[N+](=O)[O-]**

{"conformer": "1", "shape": "C6-C7-N8-O9 4°; C1 on C2 axial; N8 on C7 axial", "relative_energy_kj_per_mol": 0.00}
{"conformer": "2", "shape": "C6-C7-N8-O9 3°; C1 on C2 axial; N8 on C7 axial", "relative_energy_kj_per_mol": 4.41}
{"conformer": "3", "shape": "C6-C7-N8-O9 -51°", "relative_energy_kj_per_mol": 18.80}
{"conformer": "4", "shape": "C6-C7-N8-O9 169°", "relative_energy_kj_per_mol": 23.93}

**C[C@H]1CNCN[C@]1(CC/C(=N/O)C1(F)CNCNC1)[Si](C)(C)C**

{"conformer": "1", "shape": "N6-C7-C8-C9 -61°; C7-C8-C9-C10 171°; C8-C9-C10-N11 -3°; C10-N11-O12-H38 179°; C9-C10-C13-F14 9°; hydrogen bond N16-H···O12 2.23 Å", "relative_energy_kj_per_mol": 0.00}
{"conformer": "2", "shape": "N6-C7-C8-C9 175°; C7-C8-C9-C10 179°; C8-C9-C10-N11 0°; C10-N11-O12-H38 -180°; C9-C10-C13-F14 -3°; C1 on C2 axial; C8 on C7 equatorial; Si20 on C7 axial; C10 on C13 equatorial; F14 on C13 axial", "relative_energy_kj_per_mol": 0.09}
{"conformer": "3", "shape": "N6-C7-C8-C9 45°; C7-C8-C9-C10 -83°; C8-C9-C10-N11 -5°; C10-N11-O12-H38 179°; C9-C10-C13-F14 0°; hydrogen bond N6-H···N11 2.24 Å", "relative_energy_kj_per_mol": 13.21}
{"conformer": "4", "shape": "N6-C7-C8-C9 68°; C7-C8-C9-C10 -162°; C8-C9-C10-N11 -82°; C10-N11-O12-H38 179°; C9-C10-C13-F14 129°; hydrogen bond N6-H···N18 2.16 Å", "relative_energy_kj_per_mol": 22.60}
{"conformer": "5", "shape": "N6-C7-C8-C9 -65°; C7-C8-C9-C10 159°; C8-C9-C10-N11 -104°; C10-N11-O12-H38 180°; C9-C10-C13-F14 -138°; C1 on C2 axial; C8 on C7 equatorial; Si20 on C7 axial; C10 on C13 equatorial; F14 on C13 axial", "relative_energy_kj_per_mol": 23.49}

**C[C@H]1CNCN[C@]1(CC/C(=N\O)C1(F)CNCNC1)[Si](C)(C)C**

{"conformer": "1", "shape": "N6-C7-C8-C9 51°; C7-C8-C9-C10 -172°; C8-C9-C10-N11 80°; C10-N11-O12-H38 178°; C9-C10-C13-F14 37°", "relative_energy_kj_per_mol": 0.00}
{"conformer": "2", "shape": "N6-C7-C8-C9 53°; C7-C8-C9-C10 -171°; C8-C9-C10-N11 80°; C10-N11-O12-H38 179°; C9-C10-C13-F14 39°", "relative_energy_kj_per_mol": 0.05}
{"conformer": "3", "shape": "N6-C7-C8-C9 -164°; C7-C8-C9-C10 179°; C8-C9-C10-N11 -95°; C10-N11-O12-H38 -179°; C9-C10-C13-F14 4°", "relative_energy_kj_per_mol": 5.90}
{"conformer": "4", "shape": "N6-C7-C8-C9 -59°; C7-C8-C9-C10 161°; C8-C9-C10-N11 -77°; C10-N11-O12-H38 -178°; C9-C10-C13-F14 56°", "relative_energy_kj_per_mol": 12.67}